Geometry and vibrations, calculated (isolated molecules, Å, at the energy minimum)

**NCC([SiH3])=S, C2H7NSSi**

12
NCC([SiH3])=S C2H7NSSi
N -1.2425 1.0268 -1.6049
C -0.8701 0.4952 -0.3165
C 0.4689 -0.1998 -0.1805
Si 1.0060 -0.8740 1.4992
S 1.5061 -0.3861 -1.4171
H -0.5417 1.6881 -1.9160
H -1.2330 0.2861 -2.2953
H -0.8898 1.3000 0.4254
H -1.6352 -0.2130 0.0171
H 1.3257 -2.3032 1.3609
H 2.1898 -0.1203 1.9445
H -0.0841 -0.6999 2.4832

Vibrational wavenumbers, cm⁻¹: 32, 93, 170, 198, 233, 347, 396, 631, 646, 651, 847, 908, 934, 952, 962, 976, 1157, 1159, 1196, 1363, 1390, 1450, 1674, 2239, 2272, 2282, 3013, 3048, 3498, 3574
Zero-point energy: 229 kJ/mol
Entropy at 298.15 K (vibrations below 60 cm^-1 counted as 60): 360.7 J/(mol K)
Rotational constants (GHz): 4.132, 2.183, 1.477

**O=C(CN1CCCOC1)[C@@]12CCN[C@@H]1N2, C10H17N3O2**

32
O=C(CN1CCCOC1)[C@@]12CCN[C@@H]1N2 C10H17N3O2
O 2.9375 0.5802 -0.4851
C 1.9828 -0.1258 -0.2148
C 1.3783 -0.1353 1.1769
N -0.0064 0.3019 1.1173
C -0.1008 1.7343 0.8512
C -1.5652 2.1369 0.7989
C -2.2560 1.6829 2.0708
O -2.0578 0.2916 2.2744
C -0.6955 -0.0086 2.3579
C 1.3388 -0.9659 -1.2430
C 0.4504 -2.1530 -0.9730
C -0.3124 -2.3171 -2.3094
N -0.3895 -0.9825 -2.9306
C 0.7643 -0.2839 -2.4597
N 1.9919 -1.0354 -2.5678
H 1.4036 -1.1585 1.5606
H 2.0030 0.4963 1.8216
H 0.4155 2.3060 1.6412
H 0.4032 1.9557 -0.0896
H -1.6539 3.2186 0.6911
H -2.0427 1.6637 -0.0594
H -1.8577 2.2343 2.9322
H -3.3310 1.8353 2.0287
H -0.2481 0.5512 3.2022
H -0.6118 -1.0766 2.5507
H -0.2332 -1.9089 -0.1599
H 1.0107 -3.0530 -0.7225
H 0.2492 -2.9688 -2.9713
H -1.3113 -2.7259 -2.1820
H -1.2106 -0.4945 -2.5945
H 0.7800 0.7910 -2.5730
H 2.7749 -0.3862 -2.5401

Vibrational wavenumbers, cm⁻¹: 35, 41, 55, 108, 132, 170, 209, 265, 269, 304, 328, 354, 402, 435, 446, 478, 499, 511, 576, 650, 689, 697, 739, 796, 820, 840, 896, 910, 914, 919, 935, 947, 980, 1008, 1018, 1023, 1055, 1069, 1072, 1097, 1115, 1134, 1149, 1171, 1186, 1197, 1214, 1228, 1233, 1258, 1271, 1294, 1300, 1314, 1330, 1338, 1365, 1371, 1380, 1393, 1400, 1418, 1430, 1444, 1467, 1476, 1484, 1490, 1503, 1507, 1510, 1521, 1732, 2880, 2925, 2986, 2988, 3052, 3061, 3064, 3083, 3093, 3101, 3105, 3114, 3123, 3147, 3188, 3480, 3521
Zero-point energy: 731 kJ/mol
Entropy at 298.15 K (vibrations below 60 cm^-1 counted as 60): 478.4 J/(mol K)
Rotational constants (GHz): 1.008, 0.412, 0.366

**O/N=C/c1cc(O)c(B(O)O)c2nc[nH]c12, C8H8BN3O4**

24
O/N=C/c1cc(O)c(B(O)O)c2nc[nH]c12 C8H8BN3O4
O 2.6911 3.6697 -1.7523
N 1.9998 2.7641 -0.9441
C 1.4332 1.8680 -1.6631
C 0.6510 0.8154 -1.0366
C 0.0339 -0.1622 -1.8047
C -0.7310 -1.1945 -1.2244
O -1.2730 -2.0759 -2.0991
C -0.9143 -1.2962 0.1552
B -1.7422 -2.4067 0.8663
O -2.3409 -3.3624 0.0783
O -1.8875 -2.4617 2.2079
C -0.2837 -0.2979 0.9220
N -0.2978 -0.1543 2.3019
C 0.4263 0.9149 2.5344
N 0.9170 1.4859 1.4028
C 0.4725 0.7216 0.3489
H 3.0755 4.2788 -1.1183
H 1.5330 1.8889 -2.7448
H 0.1307 -0.1485 -2.8817
H -1.7724 -2.7368 -1.5993
H -2.8288 -4.0072 0.5947
H -1.4143 -1.7281 2.6364
H 0.6287 1.3211 3.5104
H 1.4932 2.3041 1.3090

Vibrational wavenumbers, cm⁻¹: 55, 95, 116, 126, 160, 163, 192, 246, 279, 321, 331, 359, 376, 381, 386, 443, 493, 525, 531, 554, 605, 626, 631, 642, 671, 681, 718, 768, 787, 817, 872, 879, 922, 967, 978, 1001, 1032, 1054, 1090, 1132, 1176, 1192, 1238, 1279, 1298, 1330, 1361, 1383, 1414, 1418, 1436, 1455, 1490, 1527, 1561, 1637, 1666, 1678, 3137, 3195, 3260, 3601, 3653, 3697, 3843, 3860
Zero-point energy: 459 kJ/mol
Entropy at 298.15 K (vibrations below 60 cm^-1 counted as 60): 477.0 J/(mol K)
Rotational constants (GHz): 1.015, 0.349, 0.260

**O/N=C\c1cc(O)c(B(O)O)c2nc[nH]c12, C8H8BN3O4**

24
O/N=C\c1cc(O)c(B(O)O)c2nc[nH]c12 C8H8BN3O4
O -1.9874 -0.7055 -3.1903
N -1.8854 0.6864 -3.3800
C -1.2056 1.2750 -2.4698
C -0.5110 0.7991 -1.2685
C 0.5059 1.6217 -0.7886
C 1.2481 1.3231 0.3671
O 2.2166 2.2148 0.6871
C 0.9843 0.1889 1.1338
B 1.7385 -0.1997 2.4414
O 2.7540 0.6291 2.8594
O 1.4341 -1.3004 3.1605
C -0.0546 -0.6284 0.6573
N -0.5330 -1.7873 1.2494
C -1.5082 -2.1819 0.4673
N -1.7148 -1.3581 -0.5903
C -0.7775 -0.3516 -0.5097
H -2.4376 -0.9764 -3.9935
H -1.1151 2.3365 -2.6675
H 0.7509 2.5318 -1.3191
H 2.6526 1.9156 1.4974
H 3.1669 0.3221 3.6693
H 0.6971 -1.7840 2.7477
H -2.1048 -3.0643 0.6236
H -2.3139 -1.5065 -1.3839

Vibrational wavenumbers, cm⁻¹: 45, 77, 95, 151, 167, 168, 223, 244, 258, 316, 359, 370, 378, 418, 465, 477, 521, 535, 551, 578, 616, 627, 640, 645, 661, 685, 719, 790, 824, 826, 875, 881, 907, 919, 928, 977, 1029, 1054, 1090, 1142, 1167, 1201, 1241, 1293, 1319, 1348, 1355, 1373, 1394, 1418, 1424, 1443, 1486, 1535, 1554, 1641, 1665, 1697, 3173, 3192, 3259, 3584, 3636, 3695, 3839, 3858
Zero-point energy: 461 kJ/mol
Entropy at 298.15 K (vibrations below 60 cm^-1 counted as 60): 473.6 J/(mol K)
Rotational constants (GHz): 0.980, 0.388, 0.281

**CC(C)c1cccnc1Br, C8H10BrN**

20
CC(C)c1cccnc1Br C8H10BrN
C 0.7213 -2.0095 0.4943
C 0.3299 -0.6363 1.0447
C 1.5535 0.0835 1.6000
C -0.3935 0.1567 -0.0171
C 0.2595 1.0800 -0.8297
C -0.4298 1.7601 -1.8259
C -1.7794 1.4993 -1.9878
N -2.4415 0.6239 -1.2241
C -1.7593 -0.0064 -0.2912
Br -2.7918 -1.2268 0.7441
H -0.1482 -2.5502 0.1251
H 1.4294 -1.8960 -0.3279
H 1.1938 -2.6096 1.2716
H -0.3724 -0.7890 1.8651
H 2.3470 0.1622 0.8563
H 1.9554 -0.4792 2.4414
H 1.3072 1.0864 1.9473
H 1.3126 1.2711 -0.6799
H 0.0694 2.4782 -2.4594
H -2.3632 2.0014 -2.7468

Vibrational wavenumbers, cm⁻¹: 66, 99, 154, 176, 235, 269, 289, 313, 337, 367, 468, 480, 552, 588, 669, 761, 784, 815, 912, 935, 960, 978, 996, 1068, 1070, 1094, 1135, 1152, 1175, 1227, 1276, 1298, 1341, 1365, 1402, 1422, 1442, 1479, 1493, 1500, 1514, 1520, 1604, 1626, 3032, 3036, 3062, 3106, 3112, 3120, 3126, 3186, 3199, 3215
Zero-point energy: 428 kJ/mol
Entropy at 298.15 K (vibrations below 60 cm^-1 counted as 60): 412.4 J/(mol K)
Rotational constants (GHz): 1.127, 0.878, 0.536

**C#C[C@@H](F)CCF, C5H6F2**

13
C#C[C@@H](F)CCF C5H6F2
C 1.5996 1.6042 1.9964
C 0.7789 0.9149 1.4477
C -0.1896 0.0665 0.7575
F -1.4636 0.6102 0.9045
C 0.1108 -0.0558 -0.7248
C -0.8588 -0.9787 -1.4198
F -0.7152 -2.2637 -0.9074
H 2.3145 2.2138 2.4908
H -0.2152 -0.9198 1.2205
H 0.0577 0.9361 -1.1751
H 1.1273 -0.4290 -0.8478
H -1.8897 -0.6730 -1.2543
H -0.6568 -1.0259 -2.4881

Vibrational wavenumbers, cm⁻¹: 65, 118, 146, 228, 252, 391, 498, 533, 563, 650, 690, 791, 911, 993, 1017, 1088, 1117, 1142, 1247, 1275, 1340, 1374, 1415, 1430, 1466, 1524, 2183, 3063, 3076, 3087, 3118, 3136, 3463
Zero-point energy: 260 kJ/mol
Entropy at 298.15 K (vibrations below 60 cm^-1 counted as 60): 359.2 J/(mol K)
Rotational constants (GHz): 5.466, 1.418, 1.283